Tautomeric equilibria (calculated, gas phase, 298.15 K, machine-learned potential, ±0.4 kcal/mol):

tautomer A               tautomer B                   ΔH (A to B) (kcal/mol)  ΔG (A to B) (kcal/mol)
Oc1cnc(F)cn1             O=c1cnc(F)c[nH]1             4.9                     4.8
COCSCC(=O)OC             COCSC=C(O)OC                 20.6                    20.5
Nc1ccc([N+](=O)[O-])nn1  N=c1ccc([N+](=O)[O-])n[nH]1  7.9                     8.0
Nc1ccc([N+](=O)[O-])nn1  N=C1C=CC(=[N+]([O-])O)N=N1   26.4                    26.9
Nc1ccc([N+](=O)[O-])nn1  N=C1C=CC([N+](=O)[O-])N=N1   33.3                    32.9
COC(=O)C1C=COC1          COC(O)=C1C=COC1              24.1                    24.0